## Computed bond dissociation enthalpies of C=CCS(=O)(=O)NCNC(C)=O (gas phase, 298.15 K, from a machine-learned potential, ±0.5 kcal/mol)

{"bond": "C-S", "radicals_formed": "allyl radical, [CH2]C=C + CC(=O)NCN[S](=O)=O", "bond_dissociation_enthalpy_kcal_per_mol": 61.3}
{"bond": "N-S", "radicals_formed": "C=CC[S](=O)=O + CC(=O)NC[NH]", "bond_dissociation_enthalpy_kcal_per_mol": 78.1}
{"bond": "C-N", "radicals_formed": "C=CCS([NH])(=O)=O + [CH2]NC(C)=O", "bond_dissociation_enthalpy_kcal_per_mol": 87.8}
{"bond": "C-H", "radicals_formed": "C=C[CH]S(=O)(=O)NCNC(C)=O + hydrogen atom, [H]", "bond_dissociation_enthalpy_kcal_per_mol": 87.8}
{"bond": "C-C", "radicals_formed": "C=CCS(=O)(=O)NCN[C]=O + methyl radical, [CH3]", "bond_dissociation_enthalpy_kcal_per_mol": 90.3}
{"bond": "C-H", "radicals_formed": "C=CCS(=O)(=O)N[CH]NC(C)=O + hydrogen atom, [H]", "bond_dissociation_enthalpy_kcal_per_mol": 94.0}
{"bond": "C-N", "radicals_formed": "[CH2]NS(=O)(=O)CC=C + CC([NH])=O", "bond_dissociation_enthalpy_kcal_per_mol": 95.5}
{"bond": "C-H", "radicals_formed": "[CH2]C(=O)NCNS(=O)(=O)CC=C + hydrogen atom, [H]", "bond_dissociation_enthalpy_kcal_per_mol": 98.4}
{"bond": "C-N", "radicals_formed": "C=CCS(=O)(=O)NC[NH] + acetyl radical, C[C]=O", "bond_dissociation_enthalpy_kcal_per_mol": 101.0}
{"bond": "C-C", "radicals_formed": "vinyl radical, [CH]=C + [CH2]S(=O)(=O)NCNC(C)=O", "bond_dissociation_enthalpy_kcal_per_mol": 103.7}
{"bond": "N-H", "radicals_formed": "C=CCS(=O)(=O)[N]CNC(C)=O + hydrogen atom, [H]", "bond_dissociation_enthalpy_kcal_per_mol": 106.4}
{"bond": "N-H", "radicals_formed": "C=CCS(=O)(=O)NC[N]C(C)=O + hydrogen atom, [H]", "bond_dissociation_enthalpy_kcal_per_mol": 110.0}
{"bond": "C-H", "radicals_formed": "C=[C]CS(=O)(=O)NCNC(C)=O + hydrogen atom, [H]", "bond_dissociation_enthalpy_kcal_per_mol": 110.2}
{"bond": "C-H", "radicals_formed": "[CH]=CCS(=O)(=O)NCNC(C)=O + hydrogen atom, [H]", "bond_dissociation_enthalpy_kcal_per_mol": 111.9}